**Tautomeric equilibria (calculated, isolated molecules, 298.15 K, from a machine-learned potential, ±0.6 kcal/mol)**

tautomer A: tautomer B; ΔH (A to B) (kcal/mol); ΔG (A to B) (kcal/mol)
COC(=O)CC=CC(=O)CC(=N)O: COC(=O)CC=CC(=O)CC(N)=O; -13.1; -13.1
COC(=O)C=CCC(=O)CC(=N)O: COC(=O)CC=CC(=O)CC(N)=O; -13.7; -13.9
COC(O)=CC=CC(O)=CC(=N)O: COC(=O)CC=CC(=O)CC(N)=O; -30.8; -32.3
COC(O)=CC=CC(=O)CC(=N)O: COC(=O)CC=CC(=O)CC(N)=O; -31.6; -31.7
COC(=O)C=CCC(=O)CC1CC1: COC(=O)CC=CC(=O)CC1CC1; -0.2; -1.0
COC(O)=CC=CC(=O)CC1CC1: COC(=O)CC=CC(=O)CC1CC1; -17.5; -18.1
COC(O)=CC=CC(O)=CC1CC1: COC(=O)CC=CC(=O)CC1CC1; -29.0; -29.2
COC(=O)C=CCC(O)=CC1CC1: COC(=O)CC=CC(=O)CC1CC1; -8.5; -9.1
COC(=O)C=CCC(O)=CCO: COC(=O)CC=CC(=O)CCO; -10.0; -10.2
COC(O)=CC=CC(O)=CCO: COC(=O)CC=CC(=O)CCO; -33.7; -33.3
COC(=O)CC=CC(O)=CCO: COC(=O)CC=CC(=O)CCO; -12.6; -12.7
COC(=O)C=CCC(=O)CCO: COC(=O)CC=CC(=O)CCO; -0.8; -0.6
COC(=O)C=CCC(O)=CF: COC(=O)CC=CC(=O)CF; -8.9; -10.4
COC(=O)C=CCC(=O)CF: COC(=O)CC=CC(=O)CF; 0.3; -0.4
COC(=O)CC=CC(O)=CF: COC(=O)CC=CC(=O)CF; -7.2; -7.5
COC(O)=CC=CC(O)=CF: COC(=O)CC=CC(=O)CF; -27.5; -28.1
COC(O)=CC=CC(O)=CN(C)C: COC(=O)CC=CC(=O)CN(C)C; -22.7; -23.0
COC(=O)C=CCC(O)=CN(C)C: COC(=O)CC=CC(=O)CN(C)C; -5.0; -5.2
COC(=O)C=CCC(=O)CN(C)C: COC(=O)CC=CC(=O)CN(C)C; -0.1; -0.3
COC(=O)CC=CC(O)=CN(C)C: COC(=O)CC=CC(=O)CN(C)C; -3.8; -4.0
COC(=O)CC=CC(O)=CN=C(C)O: COC(=O)CC=CC(=O)CNC(C)=O; -15.4; -17.7
COC(=O)C=CCC(=O)CN=C(C)O: COC(=O)CC=CC(=O)CNC(C)=O; -14.4; -15.9
C=C(O)NCC(=O)C=CCC(=O)OC: COC(=O)CC=CC(=O)CNC(C)=O; -28.1; -29.8
COC(=O)C=CC=C(O)CN=C(C)O: COC(=O)CC=CC(=O)CNC(C)=O; -16.6; -17.5
COC(=O)C=CCC(=O)COC(C)=O: COC(=O)CC=CC(=O)COC(C)=O; -0.4; 0.1
C=C(O)OCC(O)=CC=CC(=O)OC: COC(=O)CC=CC(=O)COC(C)=O; -30.8; -30.6
COC(=O)C=CCC(O)=COC(C)=O: COC(=O)CC=CC(=O)COC(C)=O; -9.6; -8.8
C=C(O)OCC(=O)C=CCC(=O)OC: COC(=O)CC=CC(=O)COC(C)=O; -25.4; -26.2
COC(=O)CC=CC(O)=CS: COC(=O)CC=CC(=O)CS; -6.4; -6.6
COC(=O)CC=CC(O)C=S: COC(=O)CC=CC(=O)CS; -14.6; -15.1
COC(=O)C=CC=C(O)CS: COC(=O)CC=CC(=O)CS; -2.6; -3.3
COC(O)=CC=CC(O)C=S: COC(=O)CC=CC(=O)CS; -33.9; -34.7